**Enthalpies of isomers, calculated (gas phase, 298.15 K, from a machine-learned potential, ±1.1 kJ/mol)**

C17H26N4O:

| isomer | relative enthalpy (kJ/mol) |
| --- | --- |
| CNc1cccc(/N=N\[C@H]2CCC[C@H](NC(C)=O)CC2)c1C | 36.3 |
| CNc1cccc(/N=N\[C@H]2CCC[C@@H](NC(C)=O)CC2)c1C | 34.4 |
| CNc1cccc(/N=N/[C@H]2CCC[C@@H](NC(C)=O)CC2)c1C | 1.6 |
| CNc1cccc(/N=N/[C@H]2CCC[C@H](NC(C)=O)CC2)c1C | 0.0 |

C17H33N3:

| isomer | relative enthalpy (kJ/mol) |
| --- | --- |
| C[C@H]([C@H]1CCNC[C@H]2CCCC[C@@H]2C1)[C@H]1CN[C@H]1CN | 15.5 |
| C[C@H]([C@H]1CCNC[C@@H]2CCCC[C@H]2C1)[C@@H]1CN[C@H]1CN | 4.2 |
| C[C@H]([C@H]1CCNC[C@H]2CCCC[C@H]2C1)[C@@H]1CN[C@H]1CN | 2.7 |
| C[C@H]([C@H]1CCNC[C@H]2CCCC[C@H]2C1)[C@@H]1CN[C@@H]1CN | 0.0 |

C12H16O2:

| isomer | relative enthalpy (kJ/mol) |
| --- | --- |
| CC(=O)O[C@@H]1C=C[C@H](C2CCC2)C=C1 | 0.4 |
| CC(=O)O[C@@H]1C=C[C@@H](C2CCC2)C=C1 | 0.0 |

C6H10N2:

| isomer | relative enthalpy (kJ/mol) |
| --- | --- |
| C#CC/C(CN)=N/C | 7.7 |
| C#CC/C(CN)=N\C | 0.0 |